Deprotonation enthalpies, computed (gas phase, 298.15 K, from a machine-learned potential, ±2 kJ/mol):

C#CCCCCCC#N

ion formed,atom,deprotonation enthalpy (kJ/mol)
[C-]#CCCCCCC#N,C,1551.5
C#CCCCC[CH-]C#N,C,1554.6

C#CCCCCCC(C)=O

ion formed,atom,deprotonation enthalpy (kJ/mol)
C#CCCCC[CH-]C(C)=O,C,1520.0
C#CCCCCCC([CH2-])=O,C,1525.8
[C-]#CCCCCCC(C)=O,C,1559.2

C#CCCCCCC=C

ion formed,atom,deprotonation enthalpy (kJ/mol)
[C-]#CCCCCCC=C,C,1583.7